# Enthalpies of isomers of C13H20BrN3O, computed (gas phase, 298.15 K, machine-learned potential, ±0.3 kcal/mol)

{"isomer": "CN[C@H]1NCc2cc(COC)ccc2C[C@H](Br)N1", "enthalpy_above_the_lowest_of_these_kcal_per_mol": 0.0}
{"isomer": "CN[C@H]1NCc2cc(COC)ccc2C[C@@H](Br)N1", "enthalpy_above_the_lowest_of_these_kcal_per_mol": 8.3}